Reaction thermochemistry, computed (isolated molecules, 298.15 K, ±0.8 kcal/mol)

reaction	heat of reaction (kcal/mol)	Gibbs energy of reaction (kcal/mol)	log10 K
CCOc1cccc(OCC)n1 + chlorine, ClCl -> CCOc1cccc(OCCCl)n1 + hydrogen chloride, Cl	-27.6	-26.9	19.8
CCOc1cccc(OCC)n1 + nitric acid, O[N+](=O)[O-] -> CCOc1cc([N+](=O)[O-])cc(OCC)n1 + water, O	-28.5	-27.1	19.9
CCOc1cccc(OCC)n1 + chlorine, ClCl -> CCOc1cc(Cl)cc(OCC)n1 + hydrogen chloride, Cl	-29.4	-28.9	21.2
CCOc1cccc(OCC)n1 + chlorine, ClCl -> CCOc1cccc(OC(C)Cl)n1 + hydrogen chloride, Cl	-32.4	-31.7	23.2